Relaxed molecules: calculated positions (Å); atoms in the order of the SMILES, hydrogens last

## C=CCS/C=C\F

Bonds of each atom but hydrogen, with their lengths:
C1: C2 1.333, H8 1.083, H9 1.079
C2: C1 1.333, C3 1.490, H10 1.085
C3: C2 1.490, S4 1.819, H11 1.089, H12 1.090
S4: C3 1.819, C5 1.745
C5: S4 1.745, C6 1.327, H13 1.081
C6: C5 1.327, F7 1.343, H14 1.078
F7: C6 1.343

Double bonds: C1=C2, C5=C6

atom x y z
C1 -0.110 -2.253 -0.183
C2 -0.560 -1.265 -0.956
C3 0.297 -0.153 -1.454
S4 -0.229 1.472 -0.827
C5 0.017 1.209 0.880
C6 0.120 2.190 1.768
F7 0.072 3.480 1.398
H8 0.932 -2.303 0.109
H9 -0.764 -3.037 0.167
H10 -1.608 -1.223 -1.232
H11 0.215 -0.047 -2.535
H12 1.345 -0.315 -1.203
H13 0.038 0.188 1.236
H14 0.233 2.056 2.832

## CC(=O)C(=C=O)Cc1ccco1

Bonds of each atom but hydrogen, with their lengths:
C1: C2 1.508, H13 1.085, H14 1.090, H15 1.090
C2: C1 1.508, O3 1.217, C4 1.470
O3: C2 1.217
C4: C2 1.470, C5 1.323, C7 1.516
C5: C4 1.323, O6 1.157
O6: C5 1.157
C7: C4 1.516, C8 1.485, H16 1.090, H17 1.088
C8: C7 1.485, C9 1.354, O12 1.365
C9: C8 1.354, C10 1.434, H18 1.076
C10: C9 1.434, C11 1.353, H19 1.076
C11: C10 1.353, O12 1.361, H20 1.075
O12: C8 1.365, C11 1.361

Double bonds: C2=O3, C4=C5, C5=O6
Aromatic bonds: C8:C9, C8:O12, C9:C10, C10:C11, C11:O12

atom x y z
C1 0.834 -2.299 2.069
C2 0.501 -1.762 0.700
O3 1.196 -1.995 -0.271
C4 -0.720 -0.958 0.543
C5 -1.466 -0.683 1.601
O6 -2.120 -0.450 2.527
C7 -1.073 -0.409 -0.825
C8 -0.371 0.866 -1.122
C9 0.746 1.173 -1.823
C10 0.930 2.589 -1.686
C11 -0.088 3.024 -0.908
O12 -0.896 1.989 -0.551
H13 1.855 -2.667 2.067
H14 0.719 -1.533 2.836
H15 0.159 -3.121 2.309
H16 -2.150 -0.268 -0.915
H17 -0.762 -1.157 -1.551
H18 1.367 0.473 -2.354
H19 1.713 3.194 -2.108
H20 -0.374 3.992 -0.537

## COP(=O)(OC)OCC(=O)NCC(F)(F)F

Bonds of each atom but hydrogen, with their lengths:
C1: O2 1.435, H17 1.088, H18 1.084, H19 1.087
O2: C1 1.435, P3 1.560
P3: O2 1.560, O4 1.461, O5 1.563, O7 1.584
O4: P3 1.461
O5: P3 1.563, C6 1.442
C6: O5 1.442, H20 1.086, H21 1.088, H22 1.083
O7: P3 1.584, C8 1.437
C8: O7 1.437, C9 1.525, H23 1.091, H24 1.083
C9: C8 1.525, O10 1.216, N11 1.355
O10: C9 1.216
N11: C9 1.355, C12 1.433, H25 1.016
C12: N11 1.433, C13 1.511, H26 1.088, H27 1.089
C13: C12 1.511, F14 1.335, F15 1.342, F16 1.334
F14: C13 1.335
F15: C13 1.342
F16: C13 1.334

Double bonds: P3=O4, C9=O10

atom x y z
C1 3.781 0.867 -1.262
O2 3.197 0.295 -0.082
P3 1.712 -0.182 -0.077
O4 1.313 -0.760 1.204
O5 1.630 -1.092 -1.345
C6 0.374 -1.733 -1.647
O7 0.816 1.051 -0.510
C8 0.262 1.930 0.483
C9 -1.172 1.546 0.832
O10 -2.082 2.340 0.687
N11 -1.321 0.292 1.324
C12 -2.622 -0.229 1.624
C13 -3.040 -1.276 0.618
F14 -3.060 -0.798 -0.628
F15 -2.198 -2.321 0.622
F16 -4.258 -1.743 0.899
H17 3.178 1.702 -1.613
H18 4.767 1.213 -0.975
H19 3.858 0.111 -2.039
H20 0.082 -2.379 -0.824
H21 -0.392 -0.981 -1.823
H22 0.539 -2.315 -2.545
H23 0.882 1.930 1.381
H24 0.234 2.921 0.047
H25 -0.491 -0.280 1.454
H26 -3.342 0.586 1.584
H27 -2.648 -0.693 2.609